## Electron affinities of radicals, calculated (isolated molecules, 298.15 K, machine-learned potential, ±1.9 kJ/mol)

radical               anion                  electron affinity (kJ/mol)
[CH2]C(=O)C(C)(C)CCO  [CH2-]C(=O)C(C)(C)CCO  231.7
CC(=O)C(C)(C)CC[O]    CC(=O)C(C)(C)CC[O-]    217.5
[CH2]C(=O)C(C)(C)CF   [CH2-]C(=O)C(C)(C)CF   206.3
[CH2]C(=O)C(C)(C)CO   [CH2-]C(=O)C(C)(C)CO   225.7
CC(=O)C(C)(C)C[O]     CC(=O)C(C)(C)C[O-]     233.6
[CH2]C(=O)CC(C)(C)Br  [CH2-]C(=O)CC(C)(C)Br  216.9
[CH2]C(=O)CC(C)(C)CN  [CH2-]C(=O)CC(C)(C)CN  201.3
CC(=O)[CH]C(C)(C)CN   CC(=O)[CH-]C(C)(C)CN   188.9
CC(=O)CC(C)(C)C[NH]   CC(=O)CC(C)(C)C[NH-]   103.3
[CH2]C(=O)CC(C)(C)N   [CH2-]C(=O)CC(C)(C)N   206.8
CC(=O)[CH]C(C)(C)N    CC(=O)[CH-]C(C)(C)N    192.2
CC(=O)CC(C)(C)[NH]    CC(=O)CC(C)(C)[NH-]    130.1